Calculated enthalpies of homolysis (gas phase, 298.15 K, ±0.5 kcal/mol)

**CC(=O)NCOC(=O)CS**

bond  radicals formed             enthalpy of homolysis (kcal/mol)
C-C   [CH3] + O=[C]NCOC(=O)CS     89.7
C-N   C[C]=O + [NH]COC(=O)CS      99.2
C-N   CC([NH])=O + [CH2]OC(=O)CS  99.6
C-O   [CH2]NC(C)=O + [O]C(=O)CS   87.2
C-O   CC(=O)NC[O] + O=[C]CS       100.5
C-C   CC(=O)NCO[C]=O + [CH2]S     86.4
C-S   [CH2]C(=O)OCNC(C)=O + [SH]  69.4
C-H   [CH2]C(=O)NCOC(=O)CS + [H]  98.4
N-H   CC(=O)[N]COC(=O)CS + [H]    111.3
C-H   CC(=O)N[CH]OC(=O)CS + [H]   99.1
C-H   CC(=O)NCOC(=O)[CH]S + [H]   84.2
S-H   CC(=O)NCOC(=O)C[S] + [H]    88.0

**CC(=O)OCNC(=O)OCF**

bond  radicals formed              enthalpy of homolysis (kcal/mol)
C-C   [CH3] + O=[C]OCNC(=O)OCF     95.5
C-O   C[C]=O + [O]CNC(=O)OCF       101.0
C-O   CC([O])=O + [CH2]NC(=O)OCF   86.8
C-N   [CH2]OC(C)=O + [NH]C(=O)OCF  101.0
C-N   CC(=O)OC[NH] + O=[C]OCF      105.0
C-O   CC(=O)OCN[C]=O + [O]CF       95.6
C-O   CC(=O)OCNC([O])=O + [CH2]F   95.2
C-F   [CH2]OC(=O)NCOC(C)=O + [F]   115.7
C-H   [CH2]C(=O)OCNC(=O)OCF + [H]  98.6
C-H   CC(=O)O[CH]NC(=O)OCF + [H]   99.1
N-H   CC(=O)OC[N]C(=O)OCF + [H]    112.8
C-H   CC(=O)OCNC(=O)O[CH]F + [H]   102.0

**COC(=O)C=[N+](C)[O-]**

bond  radicals formed                 enthalpy of homolysis (kcal/mol)
C-O   [CH3] + C[N+]([O-])=CC([O])=O   88.2
C-O   C[O] + C[N+]([O-])=C[C]=O       100.1
C-C   CO[C]=O + [CH]=[N+](C)[O-]      108.1
C-H   [CH2]OC(=O)C=[N+](C)[O-] + [H]  99.0
C-H   COC(=O)[C]=[N+](C)[O-] + [H]    117.9
C-H   [CH2][N+]([O-])=CC(=O)OC + [H]  99.9